Distorted molecules, calculated positions (Å) and forces (eV/Å, ±0.009). Atoms in the order of the SMILES, hydrogens last

## COc1ccc(/C=C/C=C\C=O)cc1

Energy above the relaxed shape: 2.348 eV

26
positions, forces
C 1.671 2.261 4.317 -0.003 0.025 0.042
O 2.065 2.116 2.966 -0.032 -0.043 -0.060
C 1.248 1.393 2.161 0.020 0.026 0.009
C 1.671 1.257 0.833 0.023 -0.004 -0.010
C 0.916 0.538 -0.068 0.010 0.002 -0.016
C -0.291 -0.070 0.322 -0.013 -0.025 -0.054
C -1.120 -0.841 -0.594 -0.048 0.020 0.139
C -0.869 -1.080 -1.899 -0.118 -0.135 -0.222
C -1.785 -1.860 -2.690 0.096 0.250 0.647
C -1.662 -2.177 -4.000 1.446 0.589 -0.905
C -0.558 -1.788 -4.885 4.639 3.585 2.357
O 0.689 -0.903 -4.487 -6.717 -4.794 -2.197
C -0.696 0.081 1.647 -0.019 -0.007 0.039
C 0.057 0.803 2.569 -0.019 -0.011 0.015
H 0.716 2.783 4.395 0.009 -0.003 -0.002
H 1.596 1.291 4.811 0.002 -0.005 0.001
H 2.446 2.851 4.794 -0.015 -0.008 -0.013
H 2.599 1.724 0.536 -0.010 -0.003 0.003
H 1.265 0.444 -1.086 0.000 -0.003 -0.021
H -2.028 -1.256 -0.165 -0.003 0.005 0.016
H 0.014 -0.698 -2.389 0.036 -0.014 -0.127
H -2.662 -2.230 -2.170 -0.017 -0.008 0.000
H -2.435 -2.777 -4.464 0.072 0.011 -0.080
H -0.647 -2.170 -5.917 0.653 0.543 0.444
H -1.622 -0.377 1.971 0.010 0.004 -0.004
H -0.292 0.893 3.586 -0.004 0.000 -0.002

## S/C=N/Cc1ccco1

Energy above the relaxed shape: 0.794 eV

16
positions, forces
S -0.385 -1.874 3.493 0.173 -1.437 0.422
C -0.807 -1.543 1.862 0.538 0.140 -0.321
N -0.998 -0.366 1.427 -0.273 -0.489 0.684
C -1.288 -0.272 0.039 3.529 -2.412 -2.259
C -0.088 0.341 -0.728 -2.912 -0.175 1.704
C 0.028 1.521 -1.371 1.270 0.131 -0.081
C 1.370 1.622 -1.829 0.696 -5.299 1.511
C 1.899 0.313 -1.446 2.234 3.913 -1.334
O 1.047 -0.368 -0.709 -0.625 -0.617 -0.256
H -0.453 -0.642 3.877 -0.065 1.304 0.442
H -0.748 -2.458 1.256 -0.351 0.287 -0.160
H -1.410 -1.298 -0.465 -0.093 1.009 0.800
H -2.142 0.254 -0.144 -2.143 1.669 -0.411
H -0.689 2.277 -1.431 -1.109 0.742 -0.074
H 1.940 2.329 -2.340 0.360 1.047 -0.714
H 2.949 -0.052 -1.507 -1.226 0.185 0.049

## CC#C/C=C\[C@H](O)c1ccco1

Energy above the relaxed shape: 10.567 eV

22
positions, forces
C -3.122 1.005 -2.425 0.093 -4.362 3.025
C -2.026 -0.121 -2.115 -4.659 5.522 -1.383
C -1.193 -0.835 -1.703 3.068 -2.878 1.478
C -0.218 -1.769 -1.295 2.401 -4.264 -1.181
C 1.027 -1.562 -0.763 -0.671 3.027 -1.034
C 1.660 -0.090 -0.404 -18.170 -2.696 -0.083
O 2.847 -0.133 -0.399 12.003 6.138 0.516
C 0.942 0.056 1.032 4.671 3.313 -2.239
C 0.362 -0.565 2.043 -3.516 -6.331 -5.929
C 0.401 0.290 3.070 -22.438 -24.435 13.593
C 1.049 1.119 2.904 23.108 31.646 -3.606
O 1.571 1.293 1.608 -1.875 -2.955 0.128
H -3.937 0.314 -2.827 0.575 1.842 0.358
H -3.398 1.570 -1.461 0.212 -1.340 -1.342
H -2.736 1.716 -3.056 0.693 1.258 -1.937
H -0.251 -3.002 -1.741 -0.632 3.745 1.495
H 1.747 -2.330 -0.654 0.333 -0.898 0.127
H 0.880 0.694 -1.114 2.804 -1.616 1.454
H 3.062 0.979 -0.177 0.182 -4.709 -0.615
H -0.274 -1.546 1.719 1.582 2.476 1.630
H -0.283 0.078 4.140 2.375 0.611 -3.176
H 1.565 2.100 3.524 -2.141 -3.094 -1.277